Isomers, computed (gas phase, 298.15 K):

**C6H12F3NOSi (±0.2 kcal/mol)**

| isomer | ΔH relative to the lowest isomer listed (kcal/mol) |
| --- | --- |
| C[Si](C)(C)/C(CC(F)(F)F)=N/O | 0.0 |
| C[Si](C)(C)/C(CC(F)(F)F)=N\O | 0.0 |

**C10H9F3N4O2S (±0.3 kcal/mol)**

| isomer | ΔH relative to the lowest isomer listed (kcal/mol) |
| --- | --- |
| O[C@H](Cc1ncc(/N=C/n2ccnc2)s1)OC(F)(F)F | 0.0 |
| O[C@H](Cc1ncc(/N=C\n2ccnc2)s1)OC(F)(F)F | 5.6 |

**C7H9F3O3 (±0.2 kcal/mol)**

| isomer | ΔH relative to the lowest isomer listed (kcal/mol) |
| --- | --- |
| COCCOC(=O)/C=C/C(F)(F)F | 0.0 |
| COCCOC(=O)/C=C\C(F)(F)F | 5.3 |

**C13H17NO2 (±0.3 kcal/mol)**

| isomer | ΔH relative to the lowest isomer listed (kcal/mol) |
| --- | --- |
| CN(C)COC(=O)/C=C/Cc1ccccc1 | 0.0 |
| CN(C)COC(=O)/C=C\Cc1ccccc1 | 0.7 |

**C14H22N4O4S2 (±0.3 kcal/mol)**

| isomer | ΔH relative to the lowest isomer listed (kcal/mol) |
| --- | --- |
| NCN([C@H](N)O)S(=O)(=O)[C@@H]1SCCC[C@@H]1C(=O)Nc1ccccc1 | 0.0 |
| NCN([C@H](N)O)S(=O)(=O)[C@H]1SCCC[C@@H]1C(=O)Nc1ccccc1 | 2.1 |
| NCN([C@H](N)O)S(=O)(=O)[C@@H]1SCCC[C@H]1C(=O)Nc1ccccc1 | 2.3 |
| NCN([C@H](N)O)S(=O)(=O)[C@H]1SCCC[C@H]1C(=O)Nc1ccccc1 | 2.9 |

**C8H16N2O2 (±0.5 kcal/mol)**

| isomer | ΔH relative to the lowest isomer listed (kcal/mol) |
| --- | --- |
| CN(C)[C@H]1COC[C@H](C(N)=O)C1 | 0.0 |
| COC(=O)[C@H](N)[C@@H]1CN(C)[C@H]1C | 15.0 |
| NN[C@H]1CC[C@H](C=O)CC[C@H]1O | 24.3 |
| CCO[C@H]1CCN[C@@H](/C=N/O)C1 | 42.0 |
| CC(C)(C)[C@]1([N+](=O)[O-])CCNC1 | 55.7 |

**C4H10N2O (±0.17 kcal/mol)**

| isomer | ΔH relative to the lowest isomer listed (kcal/mol) |
| --- | --- |
| NC[C@H]1N[C@@H]1CO | 0.0 |
| NC[C@H]1N[C@H]1CO | 0.9 |

**C11H12O4 (±0.2 kcal/mol)**

| isomer | ΔH relative to the lowest isomer listed (kcal/mol) |
| --- | --- |
| O=C(O)C[C@H](O)/C=C\Oc1ccccc1 | 0.0 |
| O=C(O)C[C@H](O)/C=C/Oc1ccccc1 | 0.5 |